Reaction enthalpies from bond strengths (computed, isolated molecules, 298.15 K, bond dissociation enthalpies in kJ/mol, from a machine-learned potential, ±1.9 kJ/mol)

CC1CC(=O)N(O)C1 + [H][H] -> C + O=C1CCCN1O; broken C-C in CC1CC(=O)N(O)C1 372, H-H in [H][H] 435; formed C-H in C 438, C-H in O=C1CCCN1O 415; ΔH 807 - 853 = -46 kJ/mol